Proton affinities (computed, isolated molecules, 298.15 K, from a machine-learned potential, ±0.5 kcal/mol)

CCc1ccc2ccc(C(=O)OC)cc2n1:

ion formed,atom,proton affinity (kcal/mol)
CCc1ccc2ccc(C(=O)OC)cc2[nH+]1,N,231.3
CCc1ccc2ccc(C(=[OH+])OC)cc2n1,O,206.1

C#CC(=C)C=CS(C)(=O)=O:

ion formed,atom,proton affinity (kcal/mol)
C#CC(=C)C=CS(C)(=O)=[OH+],O,198.4

C#CCC(N)(C#N)CCOC:

ion formed,atom,proton affinity (kcal/mol)
C#CCC([NH3+])(C#N)CCOC,N,219.8
C#CCC(N)(C#[NH+])CCOC,N,198.8

N#CCC(O)CO:

ion formed,atom,proton affinity (kcal/mol)
[NH+]#CCC(O)CO,N,193.4
N#CCC(O)C[OH2+],O,190.6
N#CCC([OH2+])CO,O,185.9